# Calculated bond lengths and angles (isolated molecules, atoms numbered as in the SMILES, hydrogens last)

## O/N=C\[C@@H](Sc1nnco1)[C@H](O)c1ccncc1

{"bond": "O1-N2", "length_angstrom": 1.400}
{"bond": "N2=C3", "length_angstrom": 1.277}
{"bond": "C3-C4", "length_angstrom": 1.497}
{"bond": "C4-S5", "length_angstrom": 1.833}
{"bond": "S5-C6", "length_angstrom": 1.727}
{"bond": "C6:N7", "length_angstrom": 1.295}
{"bond": "N7:N8", "length_angstrom": 1.401}
{"bond": "N8:C9", "length_angstrom": 1.282}
{"bond": "C9:O10", "length_angstrom": 1.358}
{"bond": "C4-C11", "length_angstrom": 1.550}
{"bond": "C11-O12", "length_angstrom": 1.397}
{"bond": "C11-C13", "length_angstrom": 1.512}
{"bond": "C13:C14", "length_angstrom": 1.387}
{"bond": "C14:C15", "length_angstrom": 1.392}
{"bond": "C15:N16", "length_angstrom": 1.334}
{"bond": "N16:C17", "length_angstrom": 1.336}
{"bond": "C17:C18", "length_angstrom": 1.387}
{"bond": "O10:C6", "length_angstrom": 1.354}
{"bond": "C18:C13", "length_angstrom": 1.393}

{"angle": "O1-N2-C3", "value_degrees": 111.5}
{"angle": "N2-C3-C4", "value_degrees": 125.3}
{"angle": "C3-C4-S5", "value_degrees": 111.2}
{"angle": "C3-C4-C11", "value_degrees": 112.1}
{"angle": "S5-C4-C11", "value_degrees": 117.7}
{"angle": "C4-S5-C6", "value_degrees": 103.0}
{"angle": "S5-C6-N7", "value_degrees": 131.2}
{"angle": "S5-C6-O10", "value_degrees": 116.3}
{"angle": "N7-C6-O10", "value_degrees": 112.5}
{"angle": "C6-N7-N8", "value_degrees": 106.5}
{"angle": "N7-N8-C9", "value_degrees": 105.4}
{"angle": "N8-C9-O10", "value_degrees": 113.7}
{"angle": "C9-O10-C6", "value_degrees": 102.0}
{"angle": "C4-C11-O12", "value_degrees": 113.7}

## O/N=C/[C@@H](c1ccc2c(c1)CCCC2)C1CCCC1

{"bond": "O1-N2", "length_angstrom": 1.407}
{"bond": "N2=C3", "length_angstrom": 1.272}
{"bond": "C3-C4", "length_angstrom": 1.498}
{"bond": "C4-C5", "length_angstrom": 1.513}
{"bond": "C5:C6", "length_angstrom": 1.394}
{"bond": "C6:C7", "length_angstrom": 1.387}
{"bond": "C7:C8", "length_angstrom": 1.396}
{"bond": "C8:C9", "length_angstrom": 1.398}
{"bond": "C9:C10", "length_angstrom": 1.396}
{"bond": "C9-C11", "length_angstrom": 1.511}
{"bond": "C11-C12", "length_angstrom": 1.523}
{"bond": "C12-C13", "length_angstrom": 1.522}
{"bond": "C13-C14", "length_angstrom": 1.523}
{"bond": "C4-C15", "length_angstrom": 1.533}
{"bond": "C15-C16", "length_angstrom": 1.527}
{"bond": "C16-C17", "length_angstrom": 1.526}
{"bond": "C17-C18", "length_angstrom": 1.541}
{"bond": "C18-C19", "length_angstrom": 1.547}
{"bond": "C10:C5", "length_angstrom": 1.392}
{"bond": "C19-C15", "length_angstrom": 1.536}
{"bond": "C14-C8", "length_angstrom": 1.510}

{"angle": "O1-N2-C3", "value_degrees": 110.5}
{"angle": "N2-C3-C4", "value_degrees": 119.7}
{"angle": "C3-C4-C5", "value_degrees": 110.7}
{"angle": "C3-C4-C15", "value_degrees": 110.6}
{"angle": "C5-C4-C15", "value_degrees": 111.8}
{"angle": "C4-C5-C6", "value_degrees": 120.6}
{"angle": "C4-C5-C10", "value_degrees": 121.2}
{"angle": "C6-C5-C10", "value_degrees": 118.2}
{"angle": "C5-C6-C7", "value_degrees": 120.3}
{"angle": "C6-C7-C8", "value_degrees": 121.5}
{"angle": "C7-C8-C9", "value_degrees": 118.7}
{"angle": "C7-C8-C14", "value_degrees": 119.7}
{"angle": "C9-C8-C14", "value_degrees": 121.6}
{"angle": "C8-C9-C10", "value_degrees": 119.2}

## O/N=C/[C@@H](c1cnnnc1)c1cccnn1

{"bond": "O1-N2", "length_angstrom": 1.396}
{"bond": "N2=C3", "length_angstrom": 1.272}
{"bond": "C3-C4", "length_angstrom": 1.503}
{"bond": "C4-C5", "length_angstrom": 1.512}
{"bond": "C5:C6", "length_angstrom": 1.383}
{"bond": "C6:N7", "length_angstrom": 1.335}
{"bond": "N7:N8", "length_angstrom": 1.321}
{"bond": "N8:N9", "length_angstrom": 1.323}
{"bond": "N9:C10", "length_angstrom": 1.336}
{"bond": "C4-C11", "length_angstrom": 1.513}
{"bond": "C11:C12", "length_angstrom": 1.396}
{"bond": "C12:C13", "length_angstrom": 1.376}
{"bond": "C13:C14", "length_angstrom": 1.394}
{"bond": "C14:N15", "length_angstrom": 1.329}
{"bond": "N15:N16", "length_angstrom": 1.331}
{"bond": "C10:C5", "length_angstrom": 1.387}
{"bond": "N16:C11", "length_angstrom": 1.332}

{"angle": "O1-N2-C3", "value_degrees": 110.8}
{"angle": "N2-C3-C4", "value_degrees": 117.6}
{"angle": "C3-C4-C5", "value_degrees": 110.7}
{"angle": "C3-C4-C11", "value_degrees": 110.9}
{"angle": "C5-C4-C11", "value_degrees": 111.5}
{"angle": "C4-C5-C6", "value_degrees": 121.6}
{"angle": "C4-C5-C10", "value_degrees": 124.2}
{"angle": "C6-C5-C10", "value_degrees": 114.2}
{"angle": "C5-C6-N7", "value_degrees": 122.8}
{"angle": "C6-N7-N8", "value_degrees": 119.6}
{"angle": "N7-N8-N9", "value_degrees": 121.3}
{"angle": "N8-N9-C10", "value_degrees": 120.0}
{"angle": "N9-C10-C5", "value_degrees": 122.1}
{"angle": "C4-C11-C12", "value_degrees": 121.5}

## O/N=C/[C@@]1(Br)OCCC[C@@H]1Br

{"bond": "O1-N2", "length_angstrom": 1.392}
{"bond": "N2=C3", "length_angstrom": 1.270}
{"bond": "C3-C4", "length_angstrom": 1.496}
{"bond": "C4-Br5", "length_angstrom": 2.003}
{"bond": "C4-O6", "length_angstrom": 1.384}
{"bond": "O6-C7", "length_angstrom": 1.432}
{"bond": "C7-C8", "length_angstrom": 1.512}
{"bond": "C8-C9", "length_angstrom": 1.525}
{"bond": "C9-C10", "length_angstrom": 1.518}
{"bond": "C10-Br11", "length_angstrom": 1.939}
{"bond": "C10-C4", "length_angstrom": 1.531}

{"angle": "O1-N2-C3", "value_degrees": 110.8}
{"angle": "N2-C3-C4", "value_degrees": 119.2}
{"angle": "C3-C4-Br5", "value_degrees": 105.0}
{"angle": "C3-C4-O6", "value_degrees": 105.2}
{"angle": "C3-C4-C10", "value_degrees": 115.9}
{"angle": "Br5-C4-O6", "value_degrees": 109.6}
{"angle": "Br5-C4-C10", "value_degrees": 110.1}
{"angle": "O6-C4-C10", "value_degrees": 110.8}
{"angle": "C4-O6-C7", "value_degrees": 116.1}
{"angle": "O6-C7-C8", "value_degrees": 110.8}
{"angle": "C7-C8-C9", "value_degrees": 109.5}
{"angle": "C8-C9-C10", "value_degrees": 109.6}
{"angle": "C9-C10-Br11", "value_degrees": 109.6}
{"angle": "C9-C10-C4", "value_degrees": 112.0}

## O/N=C\[C@@]1(Br)OCCC[C@H]1Br

{"bond": "O1-N2", "length_angstrom": 1.392}
{"bond": "N2=C3", "length_angstrom": 1.274}
{"bond": "C3-C4", "length_angstrom": 1.502}
{"bond": "C4-Br5", "length_angstrom": 2.032}
{"bond": "C4-O6", "length_angstrom": 1.372}
{"bond": "O6-C7", "length_angstrom": 1.433}
{"bond": "C7-C8", "length_angstrom": 1.513}
{"bond": "C8-C9", "length_angstrom": 1.522}
{"bond": "C9-C10", "length_angstrom": 1.519}
{"bond": "C10-Br11", "length_angstrom": 1.963}
{"bond": "C10-C4", "length_angstrom": 1.529}

{"angle": "O1-N2-C3", "value_degrees": 112.7}
{"angle": "N2-C3-C4", "value_degrees": 129.9}
{"angle": "C3-C4-Br5", "value_degrees": 105.1}
{"angle": "C3-C4-O6", "value_degrees": 105.2}
{"angle": "C3-C4-C10", "value_degrees": 117.5}
{"angle": "Br5-C4-O6", "value_degrees": 109.8}
{"angle": "Br5-C4-C10", "value_degrees": 105.0}
{"angle": "O6-C4-C10", "value_degrees": 113.8}
{"angle": "C4-O6-C7", "value_degrees": 116.4}
{"angle": "O6-C7-C8", "value_degrees": 111.6}
{"angle": "C7-C8-C9", "value_degrees": 109.5}
{"angle": "C8-C9-C10", "value_degrees": 111.0}
{"angle": "C9-C10-Br11", "value_degrees": 109.4}
{"angle": "C9-C10-C4", "value_degrees": 112.0}

## O/N=C/[C@]1(C(F)(F)F)C[C@@H](C(F)(F)F)C1

{"bond": "O1-N2", "length_angstrom": 1.395}
{"bond": "N2=C3", "length_angstrom": 1.272}
{"bond": "C3-C4", "length_angstrom": 1.495}
{"bond": "C4-C5", "length_angstrom": 1.510}
{"bond": "C5-F6", "length_angstrom": 1.336}
{"bond": "C5-F7", "length_angstrom": 1.336}
{"bond": "C5-F8", "length_angstrom": 1.341}
{"bond": "C4-C9", "length_angstrom": 1.546}
{"bond": "C9-C10", "length_angstrom": 1.541}
{"bond": "C10-C11", "length_angstrom": 1.497}
{"bond": "C11-F12", "length_angstrom": 1.339}
{"bond": "C11-F13", "length_angstrom": 1.338}
{"bond": "C11-F14", "length_angstrom": 1.339}
{"bond": "C10-C15", "length_angstrom": 1.542}
{"bond": "C15-C4", "length_angstrom": 1.557}

{"angle": "O1-N2-C3", "value_degrees": 110.6}
{"angle": "N2-C3-C4", "value_degrees": 119.9}
{"angle": "C3-C4-C5", "value_degrees": 109.8}
{"angle": "C3-C4-C9", "value_degrees": 114.8}
{"angle": "C3-C4-C15", "value_degrees": 111.3}
{"angle": "C5-C4-C9", "value_degrees": 116.0}
{"angle": "C5-C4-C15", "value_degrees": 115.0}
{"angle": "C9-C4-C15", "value_degrees": 88.7}
{"angle": "C4-C5-F6", "value_degrees": 111.9}
{"angle": "C4-C5-F7", "value_degrees": 111.5}
{"angle": "C4-C5-F8", "value_degrees": 111.2}
{"angle": "F6-C5-F7", "value_degrees": 107.4}
{"angle": "F6-C5-F8", "value_degrees": 107.1}
{"angle": "F7-C5-F8", "value_degrees": 107.5}